Calculated proton affinities (isolated molecules, 298.15 K, ±2 kJ/mol):

COc1cc2ccc(C#N)cc2o1:

ion formed: atom, proton affinity (kJ/mol)
COc1cc2ccc(C#[NH+])cc2o1: N, 848.3
C[OH+]c1cc2ccc(C#N)cc2o1: O, 710.1

COc1cc2ccc(C(C)(C)C)cc2o1:

C[OH+]c1cc2ccc(C(C)(C)C)cc2o1: O, 754.9

COc1cc2ccc(C(C)=O)cc2o1:

COc1cc2ccc(C(C)=[OH+])cc2o1: O, 908.3
C[OH+]c1cc2ccc(C(C)=O)cc2o1: O, 732.4

COc1cc2ccc(C(F)(F)F)cc2o1:

C[OH+]c1cc2ccc(C(F)(F)F)cc2o1: O, 720.8

COc1cc2ccc(C3CC3)cc2o1:

C[OH+]c1cc2ccc(C3CC3)cc2o1: O, 754.8

COc1cc2ccc(C=O)cc2o1:

COc1cc2ccc(C=[OH+])cc2o1: O, 897.8
C[OH+]c1cc2ccc(C=O)cc2o1: O, 723.9

COc1cc2ccc(CN)cc2o1:

COc1cc2ccc(C[NH3+])cc2o1: N, 941.3
C[OH+]c1cc2ccc(CN)cc2o1: O, 757.1

COc1cc2ccc(Cc3ccccc3)cc2o1:

C[OH+]c1cc2ccc(Cc3ccccc3)cc2o1: O, 755.6